# Computed reaction energies (gas phase, 298.15 K, from a machine-learned potential, ±0.8 kcal/mol)

reaction: ΔH (kcal/mol)
C#CCC(CC(C)(C)C)OC(C)=O + chlorine (ClCl) = C#CCC(CC(C)(C)CCl)OC(C)=O + hydrogen chloride (Cl): -28.6
C#CCC(CC(C)(C)C)OC(C)=O + methane (C) = propyne (C#CC) + CC(=O)OC(C)CC(C)(C)C: 1.9
C#CCC(CC(C)(C)C)OC(C)=O + chlorine (ClCl) = C#CCC(OC(C)=O)C(Cl)C(C)(C)C + hydrogen chloride (Cl): -28.0
C#CCC(CC(C)(C)C)OC(C)=O + hydrogen ([H][H]) = C=CCC(CC(C)(C)C)OC(C)=O: -40.3
CC(C)(C)c1cc2cccc(C#N)c2[nH]1 + water (O) = CC(C)(C)c1cc2cccc(C(N)=O)c2[nH]1: -20.8
CC(C)(C)c1cc2cccc(C#N)c2[nH]1 + nitric acid (O[N+](=O)[O-]) = CC(C)(C)c1cc2ccc([N+](=O)[O-])c(C#N)c2[nH]1 + water (O): -26.4
CC(C)(C)c1cc2cccc(C#N)c2[nH]1 + chlorine (ClCl) = CC(C)(C)c1cc2c(Cl)ccc(C#N)c2[nH]1 + hydrogen chloride (Cl): -29.9
CC(C)(C)c1cc2cccc(C#N)c2[nH]1 + methane (C) = isobutane (CC(C)C) + Cc1cc2cccc(C#N)c2[nH]1: 4.4
CN(C)c1cccc(O)c1 + nitric acid (O[N+](=O)[O-]) = CN(C)c1cccc(O)c1[N+](=O)[O-] + water (O): -25.9
CN(C)c1cccc(O)c1 + chlorine (ClCl) = CN(C)c1cc(O)cc(Cl)c1 + hydrogen chloride (Cl): -29.9
CN(C)c1cccc(O)c1 + chlorine (ClCl) = CN(C)c1cccc(O)c1Cl + hydrogen chloride (Cl): -28.7
CN(C)c1cccc(O)c1 + nitric acid (O[N+](=O)[O-]) = CN(C)c1cc(O)cc([N+](=O)[O-])c1 + water (O): -31.7
O=CCNCC(=O)O + methylamine (CN) = CNC(=O)CNCC=O + water (O): -9.1
O=CCNCC(=O)O + hydrogen peroxide (OO) = O=C(O)CNCC(=O)O + water (O): -88.0
O=CCNCC(=O)O + chlorine (ClCl) = O=CCNC(Cl)C(=O)O + hydrogen chloride (Cl): -31.7
O=CCNCC(=O)O + methylamine (CN) = CN=CCNCC(=O)O + water (O): -6.4